# Deprotonation enthalpies, calculated (isolated molecules, 298.15 K, machine-learned potential, ±2 kJ/mol)

## NC(=O)c1csc(F)n1

{"ion_formed": "[NH-]C(=O)c1csc(F)n1", "atom": "N", "deprotonation_enthalpy_kj_per_mol": 1490}

## C=CCC(=O)NCCl

{"ion_formed": "C=CCC(=O)[N-]CCl", "atom": "N", "deprotonation_enthalpy_kj_per_mol": 1452}
{"ion_formed": "C=C[CH-]C(=O)NCCl", "atom": "C", "deprotonation_enthalpy_kj_per_mol": 1475}